## Calculated bond dissociation enthalpy by substituent (isolated molecules, 298.15 K, ±0.6 kcal/mol)

substituent	molecule	product	bond dissociation enthalpy (kcal/mol)
cyclopropyl	c1ccc(-c2ccc(C3CC3)nc2)cc1	[c]1cc(-c2ccccc2)cnc1C1CC1 + [H]	111.9
vinyl	C=Cc1ccc(-c2ccccc2)cn1	C=Cc1[c]cc(-c2ccccc2)cn1 + [H]	112.6
trifluoromethyl	FC(F)(F)c1ccc(-c2ccccc2)cn1	FC(F)(F)c1[c]cc(-c2ccccc2)cn1 + [H]	114.3
fluoro	Fc1ccc(-c2ccccc2)cn1	Fc1[c]cc(-c2ccccc2)cn1 + [H]	114.8
formyl	O=Cc1ccc(-c2ccccc2)cn1	O=Cc1[c]cc(-c2ccccc2)cn1 + [H]	115.0